## Bonds broken and formed, computed (isolated molecules, 298.15 K, bond dissociation enthalpies in kJ/mol, from a machine-learned potential, ±2 kJ/mol)

CCC(O)C=C[N+](=O)[O-] + hydrogen, [H][H] -> C=C[N+](=O)[O-] + 1-propanol, CCCO
Broken: C-C in CCC(O)C=C[N+](=O)[O-] 424.1, H-H in hydrogen, [H][H] 435.4
Formed: C-H in C=C[N+](=O)[O-] 476.5, C-H in 1-propanol, CCCO 397.7
ΔH = 859.5 - 874.2 = -14.7 kJ/mol